Heats of reaction (computed, isolated molecules, 298.15 K, machine-learned potential, ±0.6 kcal/mol):

reaction	type	heat of reaction (kcal/mol)
N#CCC=NCCN + O ⇌ NCCN=CCC(N)=O	addition of water to the C≡N bond	-21.2
CC(C)n1nnc(Br)n1 + C ⇌ CC + CCn1nnc(Br)n1	exchange of groups with methane	6.0
[N-]=[N+]=NC(=O)C=C[N+](=O)[O-] + C ⇌ CC=C[N+](=O)[O-] + [N-]=[N+]=NC=O	exchange of groups with methane	4.9